**Calculated isomers (gas phase, 298.15 K, ±0.3 kcal/mol)**

**C17H21BrN4O**

| isomer | enthalpy above the lowest of these (kcal/mol) |
| --- | --- |
| O[C@@H](c1cncc2ccnnc12)[C@]1(Br)CCC[C@@H]2NCC[C@H]2C1 | 0.0 |
| O[C@@H](c1cncc2ccnnc12)[C@@]1(Br)CCC[C@H]2NCC[C@H]2C1 | 0.1 |
| O[C@@H](c1cncc2ccnnc12)[C@]1(Br)CCC[C@@H]2NCC[C@@H]2C1 | 0.4 |
| O[C@@H](c1cncc2ccnnc12)[C@@]1(Br)CCC[C@H]2NCC[C@@H]2C1 | 0.6 |

**C16H24SSi**

| isomer | enthalpy above the lowest of these (kcal/mol) |
| --- | --- |
| C[Si](C)(C)[C@@H]1CC[C@@H](/C=C/c2ccccc2)CS1 | 0.0 |
| C[Si](C)(C)[C@@H]1CC[C@@H](/C=C\c2ccccc2)CS1 | 1.7 |